Reaction energies (computed, isolated molecules, 298.15 K, ±0.03 eV)

reaction,type,ΔH (eV),ΔG (eV)
FC(F)C1CC2NCSC2(Cl)CN1 + O → OC12CNC(C(F)F)CC1NCS2 + Cl,exchange of chlorine for hydroxyl,0.065,0.082
Nc1c(Br)noc1O + Cl → Nc1c(Cl)noc1O + Br,exchange of bromine for chlorine,0.051,0.052
CN(C)c1ccc(Br)cc1C1CC1 + O[N+](=O)[O-] → CN(C)c1ccc(Br)c([N+](=O)[O-])c1C1CC1 + O,nitration of the aromatic ring with nitric acid,-1.022,-0.955